## Computed enthalpies of isomers (isolated molecules, 298.15 K)

### C12H16O (±0.2 kcal/mol)

| isomer | relative enthalpy (kcal/mol) |
| --- | --- |
| OCC/C=C\CCc1ccccc1 | 0.0 |
| OCC/C=C/CCc1ccccc1 | 0.4 |

### C8H9F3O2 (±0.2 kcal/mol)

| isomer | relative enthalpy (kcal/mol) |
| --- | --- |
| CC(=O)O/C=C/[C@H]1C[C@@H]1C(F)(F)F | 0.1 |
| CC(=O)O/C=C/[C@H]1C[C@H]1C(F)(F)F | 1.3 |
| CC(=O)O/C=C\[C@H]1C[C@@H]1C(F)(F)F | 0.0 |
| CC(=O)O/C=C\[C@H]1C[C@H]1C(F)(F)F | 0.9 |

### C15H26N4 (±0.8 kcal/mol)

| isomer | relative enthalpy (kcal/mol) |
| --- | --- |
| c1cc2c([nH]1)NCC[C@H](NC[C@@H]1CCCCNC1)C2 | 10.1 |
| c1cc2c([nH]1)CC[C@H](CCCN1CCCNC1)CN2 | 10.6 |
| c1nnc(CCC[C@H]2CCC[C@H]3CCNCC[C@@H]23)[nH]1 | 0.0 |
| CC(C)C[C@](C)(C/N=N/c1ccn[nH]1)C1CCCC1 | 30.2 |

### C8H15NO2S (±0.5 kcal/mol)

| isomer | relative enthalpy (kcal/mol) |
| --- | --- |
| CN(C)[C@]1([C@@H](O)C=O)CCCS1 | 26.1 |
| C=C[C@H]1CCC[C@@H](S(C)(=O)=O)N1 | 24.4 |
| C=C(C)/C=C/N(C)CS(C)(=O)=O | 41.0 |
| C[S@](=O)CC(=O)/N=C/C(C)(C)C | 26.2 |
| COC(=O)[C@H]1CCS[C@@H](CN)C1 | 0.0 |

### C8H8O3S (±0.2 kcal/mol)

| isomer | relative enthalpy (kcal/mol) |
| --- | --- |
| O=C(/C=C(/O)c1cccs1)CO | 12.3 |
| O=C(/C=C(\O)c1cccs1)CO | 0.0 |

### C11H15N (±0.2 kcal/mol)

| isomer | relative enthalpy (kcal/mol) |
| --- | --- |
| C=C[C@H](C#N)C[C@@H](C=C)C(=C)C | 0.0 |
| C=C[C@H](C#N)C[C@H](C=C)C(=C)C | 0.5 |

### C3H4N4O2S (±0.5 kcal/mol)

| isomer | relative enthalpy (kcal/mol) |
| --- | --- |
| O/N=C/CSc1nnno1 | 90.9 |
| CO/C(=N/O)c1nnsn1 | 70.3 |
| NS(=O)(=O)c1cncnn1 | 40.9 |
| O=C(O)CNc1nnsn1 | 5.8 |
| NN(C(=O)O)c1ncns1 | 0.0 |
| COC(=O)n1nnc(S)n1 | 35.9 |

### C11H21N3O (±0.2 kcal/mol)

| isomer | relative enthalpy (kcal/mol) |
| --- | --- |
| C1C[C@H]2[C@H](CN1)CNCO[C@@H]1CCN[C@@H]21 | 2.4 |
| C1C[C@H]2[C@H](CN1)CNCO[C@H]1CCN[C@@H]21 | 3.0 |
| C1C[C@H]2[C@@H](CN1)CNCO[C@H]1CCN[C@H]21 | 0.0 |
| C1C[C@H]2[C@H](CN1)CNCO[C@H]1CCN[C@H]21 | 2.6 |